## Conformers (calculated, isolated molecules, atoms numbered as in the SMILES, hydrogens last, machine-learned potential, ±0.1 kcal/mol)

### C=C(C)[C@@H](Br)Cc1ccc(F)cc1

conformer,shape,ΔE (kcal/mol)
1,C1-C2-C4-Br5 116°; C2-C4-C6-C7 65°; C4-C6-C7-C8 76°,0.00
2,C1-C2-C4-Br5 -112°; C2-C4-C6-C7 172°; C4-C6-C7-C8 103°,0.84
3,C1-C2-C4-Br5 -101°; C2-C4-C6-C7 66°; C4-C6-C7-C8 62°,1.54
4,C1-C2-C4-Br5 -98°; C2-C4-C6-C7 71°; C4-C6-C7-C8 75°,1.57
5,C1-C2-C4-Br5 140°; C2-C4-C6-C7 -53°; C4-C6-C7-C8 92°,1.85

### C=C(C)C[C@@H](Br)C(C)C

conformer,shape,ΔE (kcal/mol)
1,C1-C2-C4-C5 121°; C2-C4-C5-Br6 177°; C4-C5-C7-C8 -60°,0.00
2,C1-C2-C4-C5 -128°; C2-C4-C5-Br6 62°; C4-C5-C7-C8 -60°,0.53
3,C1-C2-C4-C5 -127°; C2-C4-C5-Br6 60°; C4-C5-C7-C8 70°,1.02
4,C1-C2-C4-C5 -128°; C2-C4-C5-Br6 56°; C4-C5-C7-C8 55°,1.18
5,C1-C2-C4-C5 5°; C2-C4-C5-Br6 72°; C4-C5-C7-C8 175°,1.37

### C=C(C)C[C@@H](Br)C(N)=O

conformer,shape,ΔE (kcal/mol)
1,C1-C2-C4-C5 -125°; C2-C4-C5-Br6 61°; C4-C5-C7-N8 -106°; C5-C7-N8-H18 -11°,0.00
2,C1-C2-C4-C5 120°; C2-C4-C5-Br6 -179°; C4-C5-C7-N8 -76°; C5-C7-N8-H18 -22°,0.44
3,C1-C2-C4-C5 98°; C2-C4-C5-Br6 165°; C4-C5-C7-N8 154°; C5-C7-N8-H18 18°,1.45
4,C1-C2-C4-C5 -4°; C2-C4-C5-Br6 169°; C4-C5-C7-N8 157°; C5-C7-N8-H18 168°,1.67

### C=C(C)C[C@@H](Br)CC(C)=O

conformer,shape,ΔE (kcal/mol)
1,C1-C2-C4-C5 107°; C2-C4-C5-Br6 179°; C4-C5-C7-C8 83°; C5-C7-C8-C9 -153°,0.00
2,C1-C2-C4-C5 119°; C2-C4-C5-Br6 176°; C4-C5-C7-C8 169°; C5-C7-C8-C9 138°,0.34
3,C1-C2-C4-C5 -108°; C2-C4-C5-Br6 -84°; C4-C5-C7-C8 62°; C5-C7-C8-C9 -164°,0.85
4,C1-C2-C4-C5 -11°; C2-C4-C5-Br6 168°; C4-C5-C7-C8 167°; C5-C7-C8-C9 135°,1.29
5,C1-C2-C4-C5 6°; C2-C4-C5-Br6 70°; C4-C5-C7-C8 72°; C5-C7-C8-C9 -173°,1.83

### C=C(C)C[C@@H](Br)N(C)C

conformer,shape,ΔE (kcal/mol)
1,C1-C2-C4-C5 127°; C2-C4-C5-Br6 -180°; C4-C5-N7-C8 -53°,0.00
2,C1-C2-C4-C5 -97°; C2-C4-C5-Br6 169°; C4-C5-N7-C8 -57°,0.72
3,C1-C2-C4-C5 1°; C2-C4-C5-Br6 173°; C4-C5-N7-C8 176°,1.12
4,C1-C2-C4-C5 -131°; C2-C4-C5-Br6 64°; C4-C5-N7-C8 -54°,1.15
5,C1-C2-C4-C5 -1°; C2-C4-C5-Br6 75°; C4-C5-N7-C8 -54°,1.97

### C=C(C)C[C@@H](Br)OC

conformer,shape,ΔE (kcal/mol)
1,C1-C2-C4-C5 -91°; C2-C4-C5-Br6 175°; C4-C5-O7-C8 169°,0.00
2,C1-C2-C4-C5 -129°; C2-C4-C5-Br6 60°; C4-C5-O7-C8 170°,0.33
3,C1-C2-C4-C5 123°; C2-C4-C5-Br6 177°; C4-C5-O7-C8 170°,0.41
4,C1-C2-C4-C5 2°; C2-C4-C5-Br6 167°; C4-C5-O7-C8 169°,0.85
5,C1-C2-C4-C5 120°; C2-C4-C5-Br6 -57°; C4-C5-O7-C8 168°,1.13